## Conformers (computed, isolated molecules, atoms numbered as in the SMILES, hydrogens last, machine-learned potential, ±0.4 kJ/mol)

### OC[C@H]1CC[C@H](CO)C1

conformer: shape | relative energy (kJ/mol)
1: H10-O1-C2-C3 -179°; O1-C2-C3-C4 -179°; C5-C6-C7-O8 -60°; C6-C7-O8-H21 -66° | 0.0
2: H10-O1-C2-C3 -179°; O1-C2-C3-C4 62°; C5-C6-C7-O8 64°; C6-C7-O8-H21 -60° | 0.2
3: H10-O1-C2-C3 -178°; O1-C2-C3-C4 -63°; C5-C6-C7-O8 -178°; C6-C7-O8-H21 -59° | 0.7
4: H10-O1-C2-C3 -62°; O1-C2-C3-C4 63°; C5-C6-C7-O8 177°; C6-C7-O8-H21 62° | 0.8
5: H10-O1-C2-C3 -179°; O1-C2-C3-C4 178°; C5-C6-C7-O8 62°; C6-C7-O8-H21 180° | 0.9

### OC[C@H]1CC[C@@H](CO)C1

1: H10-O1-C2-C3 59°; O1-C2-C3-C4 177°; C5-C6-C7-O8 -180°; C6-C7-O8-H21 178° | 0.0
2: H10-O1-C2-C3 -65°; O1-C2-C3-C4 -179°; C5-C6-C7-O8 -178°; C6-C7-O8-H21 -61° | 0.9
3: H10-O1-C2-C3 -179°; O1-C2-C3-C4 179°; C5-C6-C7-O8 -62°; C6-C7-O8-H21 -179° | 1.0
4: H10-O1-C2-C3 180°; O1-C2-C3-C4 62°; C5-C6-C7-O8 -177°; C6-C7-O8-H21 -61° | 1.1
5: H10-O1-C2-C3 -60°; O1-C2-C3-C4 64°; C5-C6-C7-O8 -62°; C6-C7-O8-H21 -179° | 1.3

### OC[C@H]1CC[C@H](Cc2ccccc2)C1

1: H15-O1-C2-C3 -63°; O1-C2-C3-C4 179°; C5-C6-C7-C8 64°; C6-C7-C8-C9 -97° | 0.0
2: H15-O1-C2-C3 59°; O1-C2-C3-C4 173°; C5-C6-C7-C8 -180°; C6-C7-C8-C9 -76° | 0.1
3: H15-O1-C2-C3 179°; O1-C2-C3-C4 -63°; C5-C6-C7-C8 63°; C6-C7-C8-C9 -99° | 0.6
4: H15-O1-C2-C3 -61°; O1-C2-C3-C4 63°; C5-C6-C7-C8 62°; C6-C7-C8-C9 80° | 1.0
5: H15-O1-C2-C3 180°; O1-C2-C3-C4 61°; C5-C6-C7-C8 62°; C6-C7-C8-C9 -98° | 1.8